Conformers, computed (isolated molecules, atoms numbered as in the SMILES, hydrogens last, ±0.1 kcal/mol)

CC(=O)[C@@H]1CC[C@@H](C(F)F)CC1

conformer: shape, relative energy (kcal/mol)
1: C1-C2-C4-C5 -75°; C6-C7-C8-F9 -59°; C2 on C4 equatorial; C8 on C7 equatorial, 0.00
2: C1-C2-C4-C5 79°; C6-C7-C8-F9 -60°; C2 on C4 equatorial; C8 on C7 equatorial, 0.67
3: C1-C2-C4-C5 -165°; C6-C7-C8-F9 62°, 4.96
4: C1-C2-C4-C5 -68°; C6-C7-C8-F9 -55°, 5.09
5: C1-C2-C4-C5 -81°; C6-C7-C8-F9 67°, 5.41

CC(=O)[C@@H]1CC[C@@H](C2CC2)CC1

1: C1-C2-C4-C5 -163°; C6-C7-C8-C9 -83°; C2 on C4 equatorial; C8 on C7 equatorial, 0.00
2: C1-C2-C4-C5 45°; C6-C7-C8-C9 -153°; C2 on C4 equatorial; C8 on C7 equatorial, 0.59
3: C1-C2-C4-C5 -153°; C6-C7-C8-C9 -33°; C2 on C4 equatorial; C8 on C7 equatorial, 1.52
4: C1-C2-C4-C5 44°; C6-C7-C8-C9 -28°; C2 on C4 equatorial; C8 on C7 equatorial, 2.29
5: C1-C2-C4-C5 -168°; C6-C7-C8-C9 -85°, 5.74

CC(=O)[C@@H]1CC[C@H]([C@H]2CO2)CC1

1: C1-C2-C4-C5 175°; C6-C7-C8-C9 95°; C2 on C4 axial; C8 on C7 equatorial, 0.00
2: C1-C2-C4-C5 -50°; C6-C7-C8-C9 -28°; C2 on C4 axial; C8 on C7 equatorial, 0.87
3: C1-C2-C4-C5 -48°; C6-C7-C8-C9 -139°; C2 on C4 axial; C8 on C7 equatorial, 1.21
4: C1-C2-C4-C5 -60°; C6-C7-C8-C9 -144°, 5.26
5: C1-C2-C4-C5 -172°; C6-C7-C8-C9 93°, 5.39

CC(=O)[C@@H]1CC[C@H](CN)CC1

1: C1-C2-C4-C5 -49°; C6-C7-C8-N9 63°; C7-C8-N9-H23 70°; C2 on C4 axial; C8 on C7 equatorial, 0.00
2: C1-C2-C4-C5 174°; C6-C7-C8-N9 62°; C7-C8-N9-H23 171°; C2 on C4 axial; C8 on C7 equatorial, 0.14
3: C1-C2-C4-C5 -49°; C6-C7-C8-N9 175°; C7-C8-N9-H23 61°; C2 on C4 axial; C8 on C7 equatorial, 0.23
4: C1-C2-C4-C5 -48°; C6-C7-C8-N9 -61°; C7-C8-N9-H23 -72°; C2 on C4 axial; C8 on C7 equatorial, 0.44
5: C1-C2-C4-C5 175°; C6-C7-C8-N9 -62°; C7-C8-N9-H23 -61°; C2 on C4 axial; C8 on C7 equatorial, 0.64

CC(=O)[C@@H]1CC[C@@H](F)CC1

1: C1-C2-C4-C5 -87°; C2 on C4 equatorial; F8 on C7 equatorial, 0.00
2: C1-C2-C4-C5 44°; C2 on C4 equatorial; F8 on C7 equatorial, 1.03
3: C1-C2-C4-C5 -151°, 4.76
4: C1-C2-C4-C5 -168°, 4.85
5: C1-C2-C4-C5 42°, 6.38

CC(=O)[C@@H]1CC[C@H](OC(F)(F)F)CC1

1: C1-C2-C4-C5 -57°; C6-C7-O8-C9 109°; C7-O8-C9-F10 -178°; C2 on C4 equatorial; O8 on C7 axial, 0.00
2: C1-C2-C4-C5 -175°; C6-C7-O8-C9 173°; C7-O8-C9-F10 -42°; C2 on C4 equatorial; O8 on C7 axial, 0.69
3: C1-C2-C4-C5 43°; C6-C7-O8-C9 67°; C7-O8-C9-F10 -79°; C2 on C4 equatorial; O8 on C7 axial, 0.93
4: C1-C2-C4-C5 -64°; C6-C7-O8-C9 100°; C7-O8-C9-F10 64°, 4.67
5: C1-C2-C4-C5 -65°; C6-C7-O8-C9 151°; C7-O8-C9-F10 179°, 5.06